# Bonds broken and formed, calculated (gas phase, 298.15 K, bond dissociation enthalpies in kcal/mol, from a machine-learned potential, ±0.5 kcal/mol)

C=CCC(Br)CC + hydrogen bromide (Br) -> CCC(Br)Br + propene (C=CC); broken C-C in C=CCC(Br)CC 74.7, Br-H in hydrogen bromide (Br) 87.2; formed C-Br in CCC(Br)Br 66.3, C-H in propene (C=CC) 87.4; ΔH 161.9 - 153.7 = 8.2 kcal/mol